Calculated positions (Å), a relaxed molecule. Atoms in no particular order

23
C6H12N2O3
H -2.50 -0.79 2.47
C -1.46 -0.42 0.22
H -2.46 -2.26 0.07
O -0.64 -3.31 2.17
N -0.56 0.02 -0.68
N -2.10 -1.67 2.76
H -0.72 -2.43 -0.14
C 1.07 1.81 -0.81
H -0.68 1.62 -2.02
H 3.55 1.01 -0.50
H 3.48 2.23 -1.78
C -1.49 -1.92 0.42
O -2.22 0.33 0.83
H 3.73 0.52 -2.19
C 3.22 1.20 -1.52
H 0.07 -0.63 -1.11
H 1.22 2.86 -1.07
C -1.35 -2.36 1.88
H -1.01 1.99 -0.32
H -1.98 -1.88 3.73
H 1.38 1.66 0.23
C -0.38 1.42 -0.99
O 1.83 0.97 -1.66

Bonds of each atom but hydrogen, with their lengths:
C2: N5 1.35, C12 1.51, O13 1.23
O4: C18 1.22
N5: C2 1.35, H16 1.00, C22 1.45
N6: H1 1.01, C18 1.35, H20 1.00
C8: H17 1.09, H21 1.10, C22 1.51, O23 1.42
C12: C2 1.51, H3 1.09, H7 1.08, C18 1.53
O13: C2 1.23
C15: H10 1.09, H11 1.09, H14 1.08, O23 1.42
C18: O4 1.22, N6 1.35, C12 1.53
C22: N5 1.45, C8 1.51, H9 1.09, H19 1.08
O23: C8 1.42, C15 1.42

Double bonds: C2=O13, O4=C18

SMILES: COCCNC(=O)CC(N)=O

Atoms in the order of the SMILES: C15, O23, C8, C22, N5, C2, O13, C12, C18, N6, O4